## Computed conformers (gas phase, atoms numbered as in the SMILES, hydrogens last, ±0.1 kcal/mol)

### CC[C@@H]1[C@H]2C=C[C@H]21

conformer: shape | ΔE (kcal/mol)
1: C1-C2-C3-C4 -85° | 0.00
2: C1-C2-C3-C4 36° | 1.69

### COC(=O)[C@H]1[C@H]2C=C[C@H]21

1: C1-O2-C3-O4 1°; O2-C3-C5-C6 -146° | 0.00
2: C1-O2-C3-O4 -179°; O2-C3-C5-C6 -149° | 6.55

### O=[N+]([O-])c1ccc([C@@H]2[C@H]3C=C[C@H]32)cc1

1: O1-N2-C4-C5 -180°; C6-C7-C8-C9 -146° | 0.00
2: O1-N2-C4-C5 -177°; C6-C7-C8-C9 127° | 1.08

### C#CC[C@@H]1[C@H]2C=CC=C[C@H]21

1: C2-C3-C4-C5 37° | 0.00
2: C2-C3-C4-C5 154° | 0.36